**Conformers (calculated, isolated molecules, atoms numbered as in the SMILES, hydrogens last, ±0.1 kcal/mol)**

**C#C[C@]1(N)O[C@H](C(F)(F)S(C)(=O)=O)[C@@H]2CC[C@H](C(N)=O)[C@H]21**

conformer: shape | ΔE (kcal/mol)
1: C2-C3-N4-H23 -57°; O5-C6-C7-F8 -65°; C6-C7-S10-C11 -80°; C16-C17-C18-N19 165°; C17-C18-N19-H35 14° | 0.00
2: C2-C3-N4-H23 -175°; O5-C6-C7-F8 -79°; C6-C7-S10-C11 -172°; C16-C17-C18-N19 165°; C17-C18-N19-H35 167° | 1.73
3: C2-C3-N4-H23 -60°; O5-C6-C7-F8 174°; C6-C7-S10-C11 -79°; C16-C17-C18-N19 -2°; C17-C18-N19-H35 177° | 2.78
4: C2-C3-N4-H23 48°; O5-C6-C7-F8 -66°; C6-C7-S10-C11 -81°; C16-C17-C18-N19 121°; C17-C18-N19-H35 -174° | 2.91

**C=CCC=C=CCP(C)C**

1: C1-C2-C3-C4 -118°; C2-C3-C4-C5 -114°; C5-C6-C7-P8 -102°; C6-C7-P8-C9 55° | 0.00
2: C1-C2-C3-C4 -120°; C2-C3-C4-C5 113°; C5-C6-C7-P8 106°; C6-C7-P8-C9 -173° | 0.03
3: C1-C2-C3-C4 -118°; C2-C3-C4-C5 -117°; C5-C6-C7-P8 113°; C6-C7-P8-C9 -74° | 0.12
4: C1-C2-C3-C4 -9°; C2-C3-C4-C5 118°; C5-C6-C7-P8 -109°; C6-C7-P8-C9 175° | 0.13
5: C1-C2-C3-C4 -118°; C2-C3-C4-C5 -113°; C5-C6-C7-P8 -112°; C6-C7-P8-C9 75° | 0.16

**OC[C@H]1Cc2ncoc2C[C@@H]1C(F)(F)F**

1: H16-O1-C2-C3 -177°; O1-C2-C3-C4 -178°; C10-C11-C12-F13 -179° | 0.00
2: H16-O1-C2-C3 -168°; O1-C2-C3-C4 -65°; C10-C11-C12-F13 164° | 0.36
3: H16-O1-C2-C3 174°; O1-C2-C3-C4 53°; C10-C11-C12-F13 45° | 0.88
4: H16-O1-C2-C3 78°; O1-C2-C3-C4 51°; C10-C11-C12-F13 -76° | 1.36
5: H16-O1-C2-C3 -75°; O1-C2-C3-C4 56°; C10-C11-C12-F13 -75° | 1.53

**C=C(/C=C/C(N)=O)C(C)C**

1: C1-C2-C3-C4 -177°; C3-C4-C5-N6 180°; C4-C5-N6-H15 -8°; C1-C2-C8-C9 -104° | 0.00
2: C1-C2-C3-C4 175°; C3-C4-C5-N6 -21°; C4-C5-N6-H15 -24°; C1-C2-C8-C9 -18° | 1.22
3: C1-C2-C3-C4 -37°; C3-C4-C5-N6 180°; C4-C5-N6-H15 -3°; C1-C2-C8-C9 -7° | 1.82
4: C1-C2-C3-C4 -37°; C3-C4-C5-N6 -180°; C4-C5-N6-H15 -179°; C1-C2-C8-C9 123° | 1.91

**C=C[C@H](O)c1snnc1CNc1ccncn1**

1: C1-C2-C3-O4 -3°; C2-C3-O4-H22 -84°; C2-C3-C5-S6 -125°; N8-C9-C10-N11 -56°; C9-C10-N11-C12 -72°; hydrogen bond O4-H···N17 1.87 Å | 0.00
2: C1-C2-C3-O4 142°; C2-C3-O4-H22 -88°; C2-C3-C5-S6 -123°; N8-C9-C10-N11 -55°; C9-C10-N11-C12 -72°; hydrogen bond O4-H···N17 1.87 Å | 0.65
3: C1-C2-C3-O4 -3°; C2-C3-O4-H22 -63°; C2-C3-C5-S6 43°; N8-C9-C10-N11 -68°; C9-C10-N11-C12 -71° | 3.49
4: C1-C2-C3-O4 -125°; C2-C3-O4-H22 59°; C2-C3-C5-S6 -5°; N8-C9-C10-N11 -61°; C9-C10-N11-C12 -72° | 3.82
5: C1-C2-C3-O4 -121°; C2-C3-O4-H22 -64°; C2-C3-C5-S6 5°; N8-C9-C10-N11 -62°; C9-C10-N11-C12 -71° | 4.55

**CON1CC[C@H](N(C)C)CC1=O**

1: C1-O2-N3-C4 128°; C5-C6-N7-C8 -177° | 0.00
2: C1-O2-N3-C4 130°; C5-C6-N7-C8 -69° | 0.22
3: C1-O2-N3-C4 -109°; C5-C6-N7-C8 -173° | 1.18
4: C1-O2-N3-C4 -99°; C5-C6-N7-C8 167° | 1.37
5: C1-O2-N3-C4 -105°; C5-C6-N7-C8 75° | 1.61